## Computed proton affinities of N#CN1CCC(Br)C1 (isolated molecules, 298.15 K, from a machine-learned potential, ±0.5 kcal/mol)

| ion formed | atom | proton affinity (kcal/mol) |
| --- | --- | --- |
| [NH+]#CN1CCC(Br)C1 | N | 206.4 |
| N#C[NH+]1CCC(Br)C1 | N | 191.6 |